Bond lengths and angles (computed, gas phase, atoms numbered as in the SMILES, hydrogens last)

**C[S@@](=O)CN(C=O)CCc1ccccc1**

bond: length (Å)
C1-S2: 1.789
S2=O3: 1.487
S2-C4: 1.829
C4-N5: 1.436
N5-C6: 1.364
C6=O7: 1.215
N5-C8: 1.459
C8-C9: 1.527
C9-C10: 1.505
C10:C11: 1.394
C11:C12: 1.393
C12:C13: 1.390
C13:C14: 1.392
C14:C15: 1.390
C15:C10: 1.397

angle: value (degrees)
C1-S2-O3: 106.8
C1-S2-C4: 97.9
O3-S2-C4: 108.1
S2-C4-N5: 117.7
C4-N5-C6: 117.8
C4-N5-C8: 120.5
C6-N5-C8: 120.2
N5-C6-O7: 124.5
N5-C8-C9: 114.8
C8-C9-C10: 112.2
C9-C10-C11: 120.6
C9-C10-C15: 120.7
C11-C10-C15: 118.7
C10-C11-C12: 120.6

**O=C(O)CO[P@@](=O)(O)OP(=O)(O)O**

bond: length (Å)
O1=C2: 1.208
C2-O3: 1.331
C2-C4: 1.507
C4-O5: 1.415
O5-P6: 1.577
P6=O7: 1.457
P6-O8: 1.549
P6-O9: 1.595
O9-P10: 1.619
P10=O11: 1.456
P10-O12: 1.549
P10-O13: 1.568

angle: value (degrees)
O1-C2-O3: 123.4
O1-C2-C4: 125.7
O3-C2-C4: 110.9
C2-C4-O5: 111.9
C4-O5-P6: 125.4
O5-P6-O7: 113.1
O5-P6-O8: 106.8
O5-P6-O9: 104.4
O7-P6-O8: 114.9
O7-P6-O9: 112.1
O8-P6-O9: 104.6
P6-O9-P10: 124.7
O9-P10-O11: 110.8
O9-P10-O12: 104.1

**C[Si](C)(C)[C@@H]1C[C@@H]1c1ccccc1**

bond: length (Å)
C1-Si2: 1.871
Si2-C3: 1.870
Si2-C4: 1.868
Si2-C5: 1.865
C5-C6: 1.518
C6-C7: 1.494
C7-C8: 1.491
C8:C9: 1.397
C9:C10: 1.389
C10:C11: 1.392
C11:C12: 1.390
C12:C13: 1.392
C7-C5: 1.520
C13:C8: 1.393

angle: value (degrees)
C1-Si2-C3: 109.0
C1-Si2-C4: 109.1
C1-Si2-C5: 106.4
C3-Si2-C4: 109.7
C3-Si2-C5: 109.8
C4-Si2-C5: 112.7
Si2-C5-C6: 121.5
Si2-C5-C7: 126.3
C6-C5-C7: 58.9
C5-C6-C7: 60.6
C6-C7-C8: 121.5
C6-C7-C5: 60.5
C8-C7-C5: 121.2
C7-C8-C9: 119.7

**C[Si](C)(C)[C@@H]1C[C@H]1c1ccccc1**

bond: length (Å)
C1-Si2: 1.868
Si2-C3: 1.870
Si2-C4: 1.868
Si2-C5: 1.858
C5-C6: 1.509
C6-C7: 1.501
C7-C8: 1.483
C8:C9: 1.397
C9:C10: 1.389
C10:C11: 1.392
C11:C12: 1.389
C12:C13: 1.391
C7-C5: 1.522
C13:C8: 1.395

angle: value (degrees)
C1-Si2-C3: 109.4
C1-Si2-C4: 109.8
C1-Si2-C5: 109.5
C3-Si2-C4: 109.7
C3-Si2-C5: 109.4
C4-Si2-C5: 109.0
Si2-C5-C6: 122.2
Si2-C5-C7: 120.3
C6-C5-C7: 59.3
C5-C6-C7: 60.8
C6-C7-C8: 121.3
C6-C7-C5: 59.9
C8-C7-C5: 120.4
C7-C8-C9: 122.2

**COC[C@@H]1O[C@@H]1OC(C)=O**

bond: length (Å)
C1-O2: 1.415
O2-C3: 1.408
C3-C4: 1.502
C4-O5: 1.453
O5-C6: 1.399
C6-O7: 1.399
O7-C8: 1.365
C8-C9: 1.496
C8=O10: 1.199
C6-C4: 1.452

angle: value (degrees)
C1-O2-C3: 112.4
O2-C3-C4: 112.3
C3-C4-O5: 117.3
C3-C4-C6: 121.9
O5-C4-C6: 57.5
C4-O5-C6: 61.2
O5-C6-O7: 115.9
O5-C6-C4: 61.2
O7-C6-C4: 116.7
C6-O7-C8: 114.7
O7-C8-C9: 110.5
O7-C8-O10: 123.1
C9-C8-O10: 126.4

**COC(=O)N1C[C@@H]1CN**

bond: length (Å)
C1-O2: 1.428
O2-C3: 1.340
C3=O4: 1.210
C3-N5: 1.379
N5-C6: 1.454
C6-C7: 1.491
C7-C8: 1.512
C8-N9: 1.460
C7-N5: 1.448

angle: value (degrees)
C1-O2-C3: 114.1
O2-C3-O4: 124.2
O2-C3-N5: 110.7
O4-C3-N5: 124.9
C3-N5-C6: 122.7
C3-N5-C7: 122.3
C6-N5-C7: 61.8
N5-C6-C7: 58.9
C6-C7-C8: 120.8
C6-C7-N5: 59.3
C8-C7-N5: 121.0
C7-C8-N9: 112.4